**Reaction enthalpies from bond strengths, computed (isolated molecules, 298.15 K, bond dissociation enthalpies in kcal/mol, from a machine-learned potential, ±0.6 kcal/mol)**

CC(CC(=O)O)C(=O)NCC#N + water, O -> O=C(O)O + CC(C)C(=O)NCC#N
Broken: C-C in CC(CC(=O)O)C(=O)NCC#N 95.8, O-H in water, O 118.6
Formed: C-O in O=C(O)O 111.2, C-H in CC(C)C(=O)NCC#N 101.8
ΔH = 214.4 - 213.0 = 1.4 kcal/mol

CCC(C(=O)NCC(F)(F)F)C(=O)OC + hydrogen chloride, Cl -> COC(=O)Cl + CCCC(=O)NCC(F)(F)F
Broken: C-C in CCC(C(=O)NCC(F)(F)F)C(=O)OC 87.9, Cl-H in hydrogen chloride, Cl 103.0
Formed: C-Cl in COC(=O)Cl 86.0, C-H in CCCC(=O)NCC(F)(F)F 94.5
ΔH = 190.9 - 180.5 = 10.4 kcal/mol